**Calculated enthalpies of isomers (gas phase, 298.15 K)**

**C7H12O4 (±0.9 kJ/mol)**

isomer	relative enthalpy (kJ/mol)
O=C(O)C[C@@H](O)/C=C\CCO	0
O=C(O)C[C@@H](O)/C=C/CCO	1

**C13H20O2 (±1 kJ/mol)**

isomer	relative enthalpy (kJ/mol)
C=C[C@@H](CC(=O)O)C[C@@H](C=C)C1CCC1	0
C=C[C@@H](CC(=O)O)C[C@H](C=C)C1CCC1	5

**C7H11N3O5S (±3 kJ/mol)**

isomer	relative enthalpy (kJ/mol)
CS(=O)(=O)c1noc(O[C@@H]2NCCCO2)n1	0
CS(=O)(=O)CC(=O)N(CCO)c1cnon1	34